Computed reaction thermochemistry (isolated molecules, 298.15 K, machine-learned potential, ±2 kJ/mol)

reaction: heat of reaction (kJ/mol)
CNC(=O)OCN(C)C + O (water) -> CN (methylamine) + CN(C)COC(=O)O: 37
CNC(=O)OCN(C)C + ClCl (chlorine) -> CNC(=O)OC(Cl)N(C)C + Cl (hydrogen chloride): -135
CNC(=O)OCOC + ClCl (chlorine) -> CNC(=O)OCOCCl + Cl (hydrogen chloride): -136
CNC(=O)OCOC + O (water) -> CNC(=O)O + COCO: 0
CNC(=O)OCS + ClCl (chlorine) -> O=C(NCCl)OCS + Cl (hydrogen chloride): -125
CNC(=O)OCS + O (water) -> CN (methylamine) + O=C(O)OCS: 40
CNC(=O)OCSC + O (water) -> CN (methylamine) + CSCOC(=O)O: 38
CNC(=O)OCSC + ClCl (chlorine) -> CNC(=O)OCSCCl + Cl (hydrogen chloride): -120
CNC(=O)OC[N+](=O)[O-] + ClCl (chlorine) -> CNC(=O)OC(Cl)[N+](=O)[O-] + Cl (hydrogen chloride): -97
CNC(=O)OC[N+](=O)[O-] + ClCl (chlorine) -> O=C(NCCl)OC[N+](=O)[O-] + Cl (hydrogen chloride): -120
COC(=O)NCBr + ClCl (chlorine) -> COC(=O)NC(Cl)Br + Cl (hydrogen chloride): -103
COC(=O)NCBr + O (water) -> CO (methanol) + O=C(O)NCBr: 20